## Enthalpies of isomers, computed (gas phase, 298.15 K)

### C13H24 (±1 kJ/mol)

isomer: relative enthalpy (kJ/mol)
CC(C)(C)[C@@H]1CC[C@H](C2CC2)CC1: 22.7
CC(C)(C)[C@@H]1CC[C@@H](C2CC2)CC1: 0.0

### C15H19N3O2S2 (±1.3 kJ/mol)

Cc1ccc([C@H](C)[C@@]2(S(C)(=O)=O)CSCc3nc[nH]c32)cn1: 2.1
Cc1ccc([C@H](C)[C@]2(S(C)(=O)=O)CSCc3nc[nH]c32)cn1: 0.0

### C8H9F3N4O4S (±4 kJ/mol)

CO[C@]1(OC(F)(F)F)C[C@H]([N+](=O)[O-])Nc2nc(N)sc21: 55.4
Nc1nnc(S(=O)(=O)COC(F)(F)F)nc1CCC=O: 0.0

### C8H9NO (±0.8 kJ/mol)

C#CC/C(CC#CC)=N\O: 0.0
C#CC/C(CC#CC)=N/O: 0.0

### C9H14O2 (±0.9 kJ/mol)

CO[C@@H]1C=C[C@@H](CCO)C=C1: 2.2
CO[C@@H]1C=C[C@H](CCO)C=C1: 0.0

### C11H16F3N3 (±3 kJ/mol)

CC(C)(NN)c1cccc([C@H](N)C(F)(F)F)c1: 69.1
C[C@]1(C#N)CN[C@H](C(F)(F)F)[C@H]2CCCN[C@@H]21: 0.0